Bonds broken and formed, calculated (isolated molecules, 298.15 K, bond dissociation enthalpies in kcal/mol, machine-learned potential, ±0.6 kcal/mol):

COc1ccc2cc(O)oc2c1 + hydrogen bromide (Br) → bromomethane (CBr) + Oc1ccc2cc(O)oc2c1: ΔH -5.5 kcal/mol
  broken: C-O in COc1ccc2cc(O)oc2c1 59.2, Br-H in hydrogen bromide (Br) 87.2
  formed: C-Br in bromomethane (CBr) 70.2, O-H in Oc1ccc2cc(O)oc2c1 81.7

CS(=O)(=O)c1cc2ccc(N)cc2o1 + methane (C) → Cc1ccc2cc(S(C)(=O)=O)oc2c1 + ammonia (N): ΔH -1.5 kcal/mol
  broken: C-N in CS(=O)(=O)c1cc2ccc(N)cc2o1 104.9, C-H in methane (C) 104.7
  formed: C-C in Cc1ccc2cc(S(C)(=O)=O)oc2c1 103.9, N-H in ammonia (N) 107.2